## Reaction enthalpies from bond strengths, calculated (isolated molecules, 298.15 K, bond dissociation enthalpies in kJ/mol, from a machine-learned potential, ±2 kJ/mol)

NC1CCCC(O)C1 + CCl -> C + NC1CCC(Cl)C(O)C1; broken H-C in NC1CCCC(O)C1 419, C-Cl in CCl 350; formed H-C in C 438, C-Cl in NC1CCC(Cl)C(O)C1 362; ΔH 769 - 800 = -31 kJ/mol

CCCC(=O)OCC=O + CCl -> COCC=O + CCCC(=O)Cl; broken O-C in CCCC(=O)OCC=O 419, C-Cl in CCl 350; formed O-C in COCC=O 351, C-Cl in CCCC(=O)Cl 355; ΔH 769 - 706 = 63 kJ/mol

C#CCC(O)(C#N)CC=O + Cl -> C#CCCl + N#CC(O)CC=O; broken C-C in C#CCC(O)(C#N)CC=O 280, Cl-H in Cl 431; formed C-Cl in C#CCCl 291, C-H in N#CC(O)CC=O 360; ΔH 711 - 651 = 60 kJ/mol